## Proton affinities, calculated (isolated molecules, 298.15 K, machine-learned potential, ±0.02 eV)

### NC(=O)c1ccccc1Br

| ion formed | atom | proton affinity (eV) |
| --- | --- | --- |
| NC(=[OH+])c1ccccc1Br | O | 9.250 |

### NC(=O)c1ccccc1C(F)(F)F

| ion formed | atom | proton affinity (eV) |
| --- | --- | --- |
| NC(=[OH+])c1ccccc1C(F)(F)F | O | 9.014 |

### NC(=O)c1ccccc1C1CC1

| ion formed | atom | proton affinity (eV) |
| --- | --- | --- |
| NC(=[OH+])c1ccccc1C1CC1 | O | 9.559 |

### NC(=O)c1ccccc1C=O

| ion formed | atom | proton affinity (eV) |
| --- | --- | --- |
| NC(=[OH+])c1ccccc1C=O | O | 9.573 |

### NC(=O)c1ccccc1CO

| ion formed | atom | proton affinity (eV) |
| --- | --- | --- |
| NC(=[OH+])c1ccccc1CO | O | 9.614 |

### NC(=O)c1ccccc1Cc1ccccc1

| ion formed | atom | proton affinity (eV) |
| --- | --- | --- |
| NC(=[OH+])c1ccccc1Cc1ccccc1 | O | 9.566 |